## Vibrations of NC(=O)/C=N/C(=O)CS, C4H6N2O2S, computed (gas phase, harmonic)

Harmonic vibrations (cm^-1): 33, 47, 101, 122, 142, 199, 266, 287, 293, 404, 493, 536, 582, 607, 670, 740, 777, 824, 883, 943, 986, 1027, 1104, 1141, 1246, 1279, 1346, 1403, 1462, 1611, 1705, 1776, 1780, 2702, 3092, 3123, 3164, 3603, 3746
Zero-point energy: 276.6 kJ/mol
Entropy at 298.15 K (vibrations below 60 cm^-1 counted as 60): 421.5 J/(mol K)
Rotational constants (GHz): 2.301, 0.716, 0.626